Geometry (calculated, gas phase, Å, at the energy minimum)

**COC(=O)n1nnc(CSc2nnc(OC(F)(F)F)o2)n1, C7H5F3N6O4S**

26
C7H5F3N6O4S
C 1.09 -3.53 -2.20
O 1.47 -2.15 -2.12
C 1.10 -1.57 -1.00
O 0.52 -2.04 -0.07
N 1.50 -0.19 -1.02
N 2.14 0.40 -2.04
N 2.28 1.64 -1.69
C 1.71 1.77 -0.46
C 1.58 3.04 0.28
S -0.04 3.83 -0.07
C -1.04 2.47 0.32
N -1.79 1.79 -0.47
N -2.34 0.75 0.29
C -1.83 0.91 1.46
O -1.98 0.19 2.58
C -2.72 -0.97 2.51
F -2.22 -1.81 1.63
F -3.98 -0.71 2.20
F -2.66 -1.50 3.71
O -1.02 1.96 1.60
N 1.21 0.63 -0.01
H 0.01 -3.62 -2.18
H 1.52 -4.08 -1.37
H 1.49 -3.88 -3.15
H 2.32 3.76 -0.07
H 1.68 2.89 1.35

Rotational constants (GHz): 0.339, 0.244, 0.157

**COC(=O)n1nnc(F)c1OCC=O, C6H6FN3O4**

20
C6H6FN3O4
C -1.71 -3.19 0.35
O -0.60 -2.56 -0.31
C -0.48 -1.28 -0.04
O -1.20 -0.60 0.64
N 0.65 -0.74 -0.69
N 1.63 -1.52 -1.21
N 2.55 -0.74 -1.70
C 2.17 0.54 -1.50
F 2.90 1.55 -1.91
C 0.97 0.59 -0.86
O 0.18 1.62 -0.55
C 0.28 2.08 0.81
C -0.66 3.25 0.94
O -0.73 3.90 1.95
H -1.67 -4.23 0.04
H -2.64 -2.73 0.03
H -1.60 -3.10 1.43
H -0.03 1.29 1.49
H 1.30 2.40 1.02
H -1.29 3.46 0.06

Rotational constants (GHz): 0.788, 0.550, 0.332